Effects of one substituent, computed (gas phase, 298.15 K, from a machine-learned potential, ±0.03 eV)

Bond dissociation enthalpy

substituent	molecule	product	bond dissociation enthalpy (eV)
H	COCOCc1ccncc1	[CH2]OC + [O]Cc1ccncc1	3.858
methoxy	COCOCOCc1ccncc1	[CH2]OCOC + [O]Cc1ccncc1	3.870
dimethylphosphino	CP(C)COCOCc1ccncc1	[CH2]OCP(C)C + [O]Cc1ccncc1	3.876
bromo	BrCOCOCc1ccncc1	[CH2]OCBr + [O]Cc1ccncc1	3.905
phenyl	c1ccc(COCOCc2ccncc2)cc1	[CH2]OCc1ccccc1 + [O]Cc1ccncc1	3.913
methylsulfinyl	CS(=O)COCOCc1ccncc1	[CH2]OCS(C)=O + [O]Cc1ccncc1	3.916

Hydrolysis of the C(=O)-N bond with O

substituent	molecule	product	reaction enthalpy (eV)
H	CP(C)CNC(=O)CN	CP(C)CN + NCC(=O)O	0.382
aminomethyl	CP(C)CNC(=O)C(N)CN	CP(C)CN + NCC(N)C(=O)O	0.437
trifluoromethyl	CP(C)CNC(=O)C(N)C(F)(F)F	CP(C)CN + NC(C(=O)O)C(F)(F)F	0.446
4-methylphenyl	Cc1ccc(C(N)C(=O)NCP(C)C)cc1	CP(C)CN + Cc1ccc(C(N)C(=O)O)cc1	0.450
methoxymethyl	COCC(N)C(=O)NCP(C)C	COCC(N)C(=O)O + CP(C)CN	0.459
4-chlorophenyl	CP(C)CNC(=O)C(N)c1ccc(Cl)cc1	CP(C)CN + NC(C(=O)O)c1ccc(Cl)cc1	0.519